## Conformers (calculated, gas phase, atoms numbered as in the SMILES, hydrogens last, ±0.4 kJ/mol)

### CS(=O)(=O)[C@@]1(O)NCN[C@H]1C[C@@H](CN)Cc1ncnc(O)n1

conformer: shape, energy above the lowest (kJ/mol)
1: C1-S2-C5-O6 -57°; S2-C5-O6-H26 -85°; N9-C10-C11-C12 -167°; C10-C11-C12-C13 34°; C11-C12-C13-N14 -79°; hydrogen bond O6-H···N14 1.83 Å, 0.0
2: C1-S2-C5-O6 -48°; S2-C5-O6-H26 -73°; N9-C10-C11-C12 -57°; C10-C11-C12-C13 -176°; C11-C12-C13-N14 -176°, 2.0
3: C1-S2-C5-O6 38°; S2-C5-O6-H26 107°; N9-C10-C11-C12 -63°; C10-C11-C12-C13 -52°; C11-C12-C13-N14 -169°; hydrogen bond N7-H···O3 2.26 Å, 3.8
4: C1-S2-C5-O6 66°; S2-C5-O6-H26 69°; N9-C10-C11-C12 -63°; C10-C11-C12-C13 154°; C11-C12-C13-N14 -66°, 4.4
5: C1-S2-C5-O6 -64°; S2-C5-O6-H26 -49°; N9-C10-C11-C12 -60°; C10-C11-C12-C13 170°; C11-C12-C13-N14 67°; hydrogen bond O6-H···O4 2.26 Å, 5.9

### CS(=O)(=O)[C@@]1(O)NCN[C@H]1C[C@H](CN)Cc1ncnc(O)n1

1: C1-S2-C5-O6 -67°; S2-C5-O6-H26 -72°; N9-C10-C11-C12 -131°; C10-C11-C12-C13 -51°; C11-C12-C13-N14 -44°; hydrogen bond O6-H···N14 1.73 Å, 0.0
2: C1-S2-C5-O6 39°; S2-C5-O6-H26 104°; N9-C10-C11-C12 -57°; C10-C11-C12-C13 -58°; C11-C12-C13-N14 -63°; hydrogen bond N7-H···O4 2.27 Å, 9.7
3: C1-S2-C5-O6 -56°; S2-C5-O6-H26 118°; N9-C10-C11-C12 -57°; C10-C11-C12-C13 -167°; C11-C12-C13-N14 62°; hydrogen bond N9-H···N22 2.25 Å; hydrogen bond O21-H···O4 1.88 Å, 12.1
4: C1-S2-C5-O6 -72°; S2-C5-O6-H26 -40°; N9-C10-C11-C12 -59°; C10-C11-C12-C13 -53°; C11-C12-C13-N14 -58°; hydrogen bond O6-H···O4 2.22 Å, 14.1
5: C1-S2-C5-O6 -72°; S2-C5-O6-H26 -41°; N9-C10-C11-C12 -59°; C10-C11-C12-C13 -57°; C11-C12-C13-N14 -174°; hydrogen bond O6-H···O4 2.22 Å, 14.8